# Isomers (computed, isolated molecules, 298.15 K, ±0.9 kJ/mol)

## C9H10N2O

| isomer | enthalpy above the lowest of these (kJ/mol) |
| --- | --- |
| C/N=C(\C=O)Cc1ccncc1 | 18.2 |
| C/N=C(/C=O)Cc1ccncc1 | 0.0 |

## C9H15ClO

| isomer | enthalpy above the lowest of these (kJ/mol) |
| --- | --- |
| CC(C)[C@@H]1C[C@H](Cl)CCC1=O | 2.0 |
| CC(C)[C@@H]1C[C@@H](Cl)CCC1=O | 0.0 |